Proton affinities of C(=NC1CC1)N1CSC2CCCCC2C1, calculated (isolated molecules, 298.15 K, machine-learned potential, ±0.6 kcal/mol)

ion formed	atom	proton affinity (kcal/mol)
C(=[NH+]C1CC1)N1CSC2CCCCC2C1	N	237.2
C(=NC1CC1)N1C[SH+]C2CCCCC2C1	S	214.3